## Conformers, computed (gas phase, atoms numbered as in the SMILES, hydrogens last, from a machine-learned potential, ±0.004 eV)

### COC(=O)[C@@H]1C=C[C@@H](S(C)(=O)=O)C=C1

{"conformer": "1", "shape": "C1-O2-C3-O4 -1°; O2-C3-C5-C6 -57°; C7-C8-S9-C10 63°", "energy_above_the_lowest_ev": 0.000}
{"conformer": "2", "shape": "C1-O2-C3-O4 -1°; O2-C3-C5-C6 7°; C7-C8-S9-C10 64°", "energy_above_the_lowest_ev": 0.023}
{"conformer": "3", "shape": "C1-O2-C3-O4 0°; O2-C3-C5-C6 179°; C7-C8-S9-C10 -57°", "energy_above_the_lowest_ev": 0.079}
{"conformer": "4", "shape": "C1-O2-C3-O4 -1°; O2-C3-C5-C6 -58°; C7-C8-S9-C10 -59°", "energy_above_the_lowest_ev": 0.089}

### C[C@H](c1nnn[nH]1)[C@H]([N+](=O)[O-])[C@](Br)(Oc1nsc(F)n1)[C@H](C)C=O

{"conformer": "1", "shape": "C1-C2-C3-N4 -47°; C1-C2-C8-N9 -61°; C2-C8-N9-O10 139°; C2-C8-C12-Br13 53°; C8-C12-O14-C15 -69°", "energy_above_the_lowest_ev": 0.000}
{"conformer": "2", "shape": "C1-C2-C3-N4 -58°; C1-C2-C8-N9 -50°; C2-C8-N9-O10 -92°; C2-C8-C12-Br13 47°; C8-C12-O14-C15 -68°", "energy_above_the_lowest_ev": 0.021}
{"conformer": "3", "shape": "C1-C2-C3-N4 -51°; C1-C2-C8-N9 -50°; C2-C8-N9-O10 135°; C2-C8-C12-Br13 -65°; C8-C12-O14-C15 58°; hydrogen bond N7-H···O24 2.11 Å", "energy_above_the_lowest_ev": 0.037}
{"conformer": "4", "shape": "C1-C2-C3-N4 -53°; C1-C2-C8-N9 -35°; C2-C8-N9-O10 -48°; C2-C8-C12-Br13 61°; C8-C12-O14-C15 156°; hydrogen bond N7-H···N16 2.28 Å", "energy_above_the_lowest_ev": 0.058}

### C[C@H](c1nnn[nH]1)[C@H]([N+](=O)[O-])[C@@](Br)(Oc1nsc(F)n1)[C@H](C)C=O

{"conformer": "1", "shape": "C1-C2-C3-N4 -39°; C1-C2-C8-N9 -58°; C2-C8-N9-O10 -64°; C2-C8-C12-Br13 -82°; C8-C12-O14-C15 -159°; hydrogen bond N7-H···N16 2.12 Å", "energy_above_the_lowest_ev": 0.000}
{"conformer": "2", "shape": "C1-C2-C3-N4 -39°; C1-C2-C8-N9 -60°; C2-C8-N9-O10 -60°; C2-C8-C12-Br13 -84°; C8-C12-O14-C15 -160°; hydrogen bond N7-H···N16 2.13 Å", "energy_above_the_lowest_ev": 0.057}
{"conformer": "3", "shape": "C1-C2-C3-N4 -69°; C1-C2-C8-N9 -52°; C2-C8-N9-O10 113°; C2-C8-C12-Br13 161°; C8-C12-O14-C15 -58°", "energy_above_the_lowest_ev": 0.085}
{"conformer": "4", "shape": "C1-C2-C3-N4 -50°; C1-C2-C8-N9 -49°; C2-C8-N9-O10 -55°; C2-C8-C12-Br13 -75°; C8-C12-O14-C15 -131°; hydrogen bond N7-H···N20 2.09 Å", "energy_above_the_lowest_ev": 0.140}
{"conformer": "5", "shape": "C1-C2-C3-N4 -49°; C1-C2-C8-N9 -55°; C2-C8-N9-O10 -59°; C2-C8-C12-Br13 -176°; C8-C12-O14-C15 -58°", "energy_above_the_lowest_ev": 0.168}